A distorted molecule, calculated positions (Å) and forces (eV/Å, ±0.009). Atoms in the order of the SMILES, hydrogens last

C#CCCC(=O)OC=C

Energy above the relaxed shape: 6.35 eV

| atom | x (Å) | y (Å) | z (Å) | Fx (eV/Å) | Fy (eV/Å) | Fz (eV/Å) |
| --- | --- | --- | --- | --- | --- | --- |
| C1 | 2.05 | -2.51 | 2.65 | 1.54 | -7.41 | 4.36 |
| C2 | 1.79 | -1.54 | 2.10 | -2.25 | 5.65 | -3.73 |
| C3 | 1.29 | -0.38 | 1.42 | 3.78 | 4.60 | 1.71 |
| C4 | 0.28 | -0.60 | 0.31 | -1.98 | 9.31 | 8.89 |
| C5 | -0.05 | 0.71 | -0.20 | 2.48 | 4.73 | -2.18 |
| O6 | 0.50 | 1.87 | -0.06 | -2.99 | -5.76 | -0.16 |
| O7 | -1.02 | 0.47 | -1.21 | 5.18 | -7.57 | 6.91 |
| C8 | -1.44 | 1.44 | -1.71 | -8.61 | 13.87 | -12.59 |
| C9 | -2.52 | 1.33 | -2.80 | 2.98 | -1.15 | 4.44 |
| H10 | 2.12 | -3.42 | 3.23 | 0.27 | 0.72 | -0.50 |
| H11 | 1.02 | 0.41 | 2.28 | 0.03 | -1.68 | -2.05 |
| H12 | 2.31 | 0.21 | 0.97 | -2.80 | -1.54 | 0.86 |
| H13 | 0.73 | -1.20 | -0.14 | 5.71 | -8.63 | -8.37 |
| H14 | -0.51 | -0.98 | 0.80 | -3.38 | -1.71 | 1.20 |
| H15 | -0.98 | 2.67 | -1.80 | -0.65 | -4.10 | 1.18 |
| H16 | -2.93 | 0.23 | -2.69 | 0.20 | 2.45 | -1.12 |
| H17 | -2.89 | 2.23 | -3.40 | 0.48 | -1.76 | 1.17 |

Bond to hydrogen, length, relaxed length, force on H away from its neighbour:
C1–H10 1.08 1.06 -0.86
C3–H11 1.20 1.09 -2.58
C3–H12 1.26 1.08 -3.29
C4–H13 0.87 1.08 13.16
C4–H14 1.00 1.09 3.89
C8–H15 1.32 1.08 -4.14
C9–H16 1.18 1.08 -2.46
C9–H17 1.14 1.08 -2.16